Calculated positions (bohr), relaxed molecules. Atoms in the order of the SMILES, hydrogens last

**N#C[C@](N)(O)Cc1ccccc1**

atom x y z
N1 -5.246 -1.287 2.873
C2 -3.891 -2.078 1.354
C3 -2.090 -3.033 -0.585
N4 -3.423 -4.782 -2.157
O5 -0.056 -4.264 0.649
C6 -1.144 -0.816 -2.208
C7 0.455 1.025 -0.753
C8 -0.656 3.002 0.593
C9 0.820 4.648 2.008
C10 3.428 4.343 2.095
C11 4.557 2.386 0.756
C12 3.077 0.739 -0.659
H13 -2.210 -5.506 -3.444
H14 -4.098 -6.230 -1.108
H15 0.958 -3.005 1.492
H16 -2.787 0.109 -3.027
H17 -0.049 -1.657 -3.742
H18 -2.686 3.241 0.542
H19 -0.070 6.168 3.043
H20 4.575 5.625 3.196
H21 6.584 2.145 0.806
H22 3.961 -0.772 -1.719

Triple bond: N1#C2
Aromatic bonds: C7:C8, C7:C12, C8:C9, C9:C10, C10:C11, C11:C12

**O=CCC(=O)OC(=O)CC(=O)O**

atom x y z
O1 -6.411 -1.345 4.640
C2 -4.328 -1.283 3.719
C3 -3.468 0.815 1.992
C4 -2.015 -0.164 -0.231
O5 -1.515 -2.330 -0.649
O6 -1.388 1.784 -1.812
C7 0.592 1.600 -3.502
O8 0.552 2.911 -5.331
C9 2.762 -0.146 -2.892
C10 3.743 -0.009 -0.222
O11 2.724 0.989 1.550
O12 5.971 -1.198 -0.051
H13 -2.917 -2.753 4.134
H14 -2.190 2.063 3.029
H15 -5.072 1.938 1.364
H16 2.183 -2.093 -3.233
H17 4.281 0.308 -4.198
H18 6.498 -1.087 1.694

Double bonds: O1=C2, C4=O5, C7=O8, C10=O11